## Computed effects of one substituent (isolated molecules, 298.15 K, ±0.6 kcal/mol)

### Bond dissociation enthalpy

substituent: molecule, product, bond dissociation enthalpy (kcal/mol)
4-methylphenyl: Cc1ccc(CC(=O)OC(C)CN(C)C)cc1, Cc1ccc([CH]C(=O)OC(C)CN(C)C)cc1 + [H], 84.6
4-chlorophenyl: CC(CN(C)C)OC(=O)Cc1ccc(Cl)cc1, CC(CN(C)C)OC(=O)[CH]c1ccc(Cl)cc1 + [H], 86.0
formyl: CC(CN(C)C)OC(=O)CC=O, CC(CN(C)C)OC(=O)[CH]C=O + [H], 91.0
dihydroxyboryl: CC(CN(C)C)OC(=O)CB(O)O, CC(CN(C)C)OC(=O)[CH]B(O)O + [H], 94.1
fluoromethyl: CC(CN(C)C)OC(=O)CCF, CC(CN(C)C)OC(=O)[CH]CF + [H], 95.1
H: CC(=O)OC(C)CN(C)C, [CH2]C(=O)OC(C)CN(C)C + [H], 99.0
methylsulfonyl: CC(CN(C)C)OC(=O)CS(C)(=O)=O, CC(CN(C)C)OC(=O)[CH]S(C)(=O)=O + [H], 101.6

substituent: molecule, product, bond dissociation enthalpy (kcal/mol)
amino: CCc1nc(N)c[nH]1, CCc1nc(N)[c][nH]1 + [H], 111.2
hydroxy: CCc1nc(O)c[nH]1, CCc1nc(O)[c][nH]1 + [H], 117.3
methylthio: CCc1nc(SC)c[nH]1, CCc1nc(SC)[c][nH]1 + [H], 117.5
phenyl: CCc1nc(-c2ccccc2)c[nH]1, CCc1nc(-c2ccccc2)[c][nH]1 + [H], 119.6
tert-butyl: CCc1nc(C(C)(C)C)c[nH]1, CCc1nc(C(C)(C)C)[c][nH]1 + [H], 119.7
ethyl: CCc1c[nH]c(CC)n1, CCc1[c][nH]c(CC)n1 + [H], 120.0
methyl: CCc1nc(C)c[nH]1, CCc1nc(C)[c][nH]1 + [H], 120.1
aminomethyl: CCc1nc(CN)c[nH]1, CCc1nc(CN)[c][nH]1 + [H], 120.2
cyclopropyl: CCc1nc(C2CC2)c[nH]1, CCc1nc(C2CC2)[c][nH]1 + [H], 120.3
hydroxymethyl: CCc1nc(CO)c[nH]1, CCc1nc(CO)[c][nH]1 + [H], 120.5
benzyl: CCc1nc(Cc2ccccc2)c[nH]1, CCc1nc(Cc2ccccc2)[c][nH]1 + [H], 120.7
ethynyl: C#Cc1c[nH]c(CC)n1, C#Cc1[c][nH]c(CC)n1 + [H], 120.9
methoxycarbonyl: CCc1nc(C(=O)OC)c[nH]1, CCc1nc(C(=O)OC)[c][nH]1 + [H], 121.1
formyl: CCc1nc(C=O)c[nH]1, CCc1nc(C=O)[c][nH]1 + [H], 121.4
acetyl: CCc1nc(C(C)=O)c[nH]1, CCc1nc(C(C)=O)[c][nH]1 + [H], 121.4
chloro: CCc1nc(Cl)c[nH]1, CCc1nc(Cl)[c][nH]1 + [H], 121.8
carbamoyl: CCc1nc(C(N)=O)c[nH]1, CCc1nc(C(N)=O)[c][nH]1 + [H], 122.0
carboxy: CCc1nc(C(=O)O)c[nH]1, CCc1nc(C(=O)O)[c][nH]1 + [H], 122.3
nitro: CCc1nc([N+](=O)[O-])c[nH]1, CCc1nc([N+](=O)[O-])[c][nH]1 + [H], 122.3
fluoro: CCc1nc(F)c[nH]1, CCc1nc(F)[c][nH]1 + [H], 122.3

### Proton affinity

substituent: molecule, product, proton affinity (kcal/mol)
cyano: CN(C)N1CCN(C#N)CC1, CN(C)N1CC[NH+](C#N)CC1, 194.9
trifluoromethyl: CN(C)N1CCN(C(F)(F)F)CC1, CN(C)N1CC[NH+](C(F)(F)F)CC1, 207.1
fluoro: CN(C)N1CCN(F)CC1, CN(C)N1CC[NH+](F)CC1, 210.5
ethynyl: C#CN1CCN(N(C)C)CC1, C#C[NH+]1CCN(N(C)C)CC1, 212.4
chloro: CN(C)N1CCN(Cl)CC1, CN(C)N1CC[NH+](Cl)CC1, 213.6
bromo: CN(C)N1CCN(Br)CC1, CN(C)N1CC[NH+](Br)CC1, 216.5
mercapto: CN(C)N1CCN(S)CC1, CN(C)N1CC[NH+](S)CC1, 216.7
hydroxy: CN(C)N1CCN(O)CC1, CN(C)N1CC[NH+](O)CC1, 219.3
methylthio: CSN1CCN(N(C)C)CC1, CS[NH+]1CCN(N(C)C)CC1, 222.1
methoxy: CON1CCN(N(C)C)CC1, CO[NH+]1CCN(N(C)C)CC1, 222.3
vinyl: C=CN1CCN(N(C)C)CC1, C=C[NH+]1CCN(N(C)C)CC1, 223.7
amino: CN(C)N1CCN(N)CC1, CN(C)N1CC[NH+](N)CC1, 225.6
acetoxy: CC(=O)ON1CCN(N(C)C)CC1, CC(=O)O[NH+]1CCN(N(C)C)CC1, 225.7
H: CN(C)N1CCNCC1, CN(C)N1CC[NH2+]CC1, 226.9
hydroxymethyl: CN(C)N1CCN(CO)CC1, CN(C)N1CC[NH+](CO)CC1, 227.8
phenyl: CN(C)N1CCN(c2ccccc2)CC1, CN(C)N1CC[NH+](c2ccccc2)CC1, 229.7
methyl: CN1CCN(N(C)C)CC1, CN(C)N1CC[NH+](C)CC1, 230.9
aminomethyl: CN(C)N1CCN(CN)CC1, CN(C)N1CC[NH+](CN)CC1, 234.5
benzyl: CN(C)N1CCN(Cc2ccccc2)CC1, CN(C)N1CC[NH+](Cc2ccccc2)CC1, 234.6
isopropyl: CC(C)N1CCN(N(C)C)CC1, CC(C)[NH+]1CCN(N(C)C)CC1, 241.4